Computed isomers (isolated molecules, 298.15 K)

**C11H20OS (±0.2 kcal/mol)**

isomer	ΔH relative to the lowest isomer listed (kcal/mol)
C=C[C@@]1(SC)CCC[C@@H](CCO)C1	0.7
C=C[C@@]1(SC)CCC[C@H](CCO)C1	0.0

**C11H12OS (±0.2 kcal/mol)**

isomer	ΔH relative to the lowest isomer listed (kcal/mol)
C1=C(c2cccs2)[C@@H]([C@H]2CO2)CC1	0.0
C1=C(c2cccs2)[C@@H]([C@@H]2CO2)CC1	0.1

**C2H7OPS (±0.2 kcal/mol)**

isomer	ΔH relative to the lowest isomer listed (kcal/mol)
COC[P@@H]S	4.7
C[S@@](=O)CP	17.8
CO[P@@H]CS	0.0
C[P@@H][S@@](C)=O	10.1

**C7H9FO2 (±0.2 kcal/mol)**

isomer	ΔH relative to the lowest isomer listed (kcal/mol)
C=C(/C=C/CF)C(=O)OC	0.0
C=C(/C=C\CF)C(=O)OC	2.4

**C14H12O2S (±0.7 kcal/mol)**

isomer	ΔH relative to the lowest isomer listed (kcal/mol)
O=C(/C=C/[C@@H](O)c1ccccc1)c1cccs1	28.9
O=C(OCc1ccccc1)c1cccc(S)c1	3.2
O=C(O)Cc1cccc(/C=C/c2cccs2)c1	6.4
O=C(OCS)c1cccc(-c2ccccc2)c1	0.0
Cc1ccc(C(=O)CC(=O)c2cccs2)cc1	10.2
O=C(O)C/C=C/c1cccc(-c2cccs2)c1	7.5
COc1ccc(CC(=C=O)c2cccs2)cc1	44.4
O=C1OC[C@@H](c2cccs2)[C@@H]1c1ccccc1	7.0
COc1ccc(C(=C=O)Cc2cccs2)cc1	44.0
O=C(/C=C/c1cccs1)COc1ccccc1	35.4
S=C(COc1ccccc1)Oc1ccccc1	33.6
O=C(CCC(=O)c1cccs1)c1ccccc1	11.5

**C11H19NO2 (±0.2 kcal/mol)**

isomer	ΔH relative to the lowest isomer listed (kcal/mol)
C=C[C@@H](CC(C)=O)OC/C=C/N(C)C	0.0
C=C[C@@H](CC(C)=O)OC/C=C\N(C)C	3.1

**C16H14O (±0.3 kcal/mol)**

isomer	ΔH relative to the lowest isomer listed (kcal/mol)
O=CC/C=C\c1cccc(-c2ccccc2)c1	0.7
O=CC/C=C/c1cccc(-c2ccccc2)c1	0.0

**C7H11NO2S (±0.2 kcal/mol)**

isomer	ΔH relative to the lowest isomer listed (kcal/mol)
C=C[C@@H](O/C=C/C(N)=O)SC	0.0
C=C[C@@H](O/C=C\C(N)=O)SC	0.1